**Conformers (computed, isolated molecules, atoms numbered as in the SMILES, hydrogens last, from a machine-learned potential, ±0.1 kcal/mol)**

**ON[C@]1(C[C@H]2CCC[C@@H]3CNCC[C@H]32)SCCNC[C@@H]1F**

conformer: shape | relative energy (kcal/mol)
- 1: H22-O1-N2-C3 -97°; O1-N2-C3-C4 -49°; N2-C3-C4-C5 -20°; C3-C4-C5-C6 157°; C4 on C5 axial; C10 on C9 equatorial; C13 on C14 equatorial; C8 on C9 equatorial; C5 on C14 equatorial | 0.00
- 2: H22-O1-N2-C3 -101°; O1-N2-C3-C4 -46°; N2-C3-C4-C5 82°; C3-C4-C5-C6 88° | 4.26
- 3: H22-O1-N2-C3 34°; O1-N2-C3-C4 77°; N2-C3-C4-C5 -54°; C3-C4-C5-C6 90° | 4.45
- 4: H22-O1-N2-C3 49°; O1-N2-C3-C4 65°; N2-C3-C4-C5 164°; C3-C4-C5-C6 72° | 6.35
- 5: H22-O1-N2-C3 39°; O1-N2-C3-C4 64°; N2-C3-C4-C5 84°; C3-C4-C5-C6 144° | 7.45

**CC(=O)C[C@H](Cl)Cc1cccs1**

- 1: C1-C2-C4-C5 -164°; C2-C4-C5-Cl6 -177°; C4-C5-C7-C8 41°; C5-C7-C8-C9 -107° | 0.00
- 2: C1-C2-C4-C5 -168°; C2-C4-C5-Cl6 -173°; C4-C5-C7-C8 48°; C5-C7-C8-C9 78° | 0.06
- 3: C1-C2-C4-C5 -113°; C2-C4-C5-Cl6 59°; C4-C5-C7-C8 -61°; C5-C7-C8-C9 103° | 0.93
- 4: C1-C2-C4-C5 152°; C2-C4-C5-Cl6 -71°; C4-C5-C7-C8 -62°; C5-C7-C8-C9 116° | 1.01
- 5: C1-C2-C4-C5 -174°; C2-C4-C5-Cl6 -166°; C4-C5-C7-C8 -174°; C5-C7-C8-C9 -103° | 1.47